# Reaction enthalpies from bond strengths (calculated, gas phase, 298.15 K, bond dissociation enthalpies in kJ/mol, ±2 kJ/mol)

OCc1cc2cccc(Cl)c2[nH]1 + chlorine, ClCl -> OCc1cc2c(Cl)ccc(Cl)c2[nH]1 + hydrogen chloride, Cl: ΔH -124.4 kJ/mol
  broken: C-H in OCc1cc2cccc(Cl)c2[nH]1 475.5, Cl-Cl in chlorine, ClCl 242.0
  formed: C-Cl in OCc1cc2c(Cl)ccc(Cl)c2[nH]1 410.8, H-Cl in hydrogen chloride, Cl 431.1